Conformers (calculated, isolated molecules, atoms numbered as in the SMILES, hydrogens last, ±0.1 kcal/mol)

CC(=O)[C@H]1CCC[C@H](O[C@@H]([C@@H]2C[C@H]([N+](=O)[O-])CCN2)P(C)C)C1

| conformer | shape | ΔE (kcal/mol) |
| --- | --- | --- |
| 1 | C1-C2-C4-C5 177°; C7-C8-O9-C10 75°; C8-O9-C10-C11 76°; O9-C10-C11-C12 28°; C12-C13-N14-O15 -52°; C2 on C4 axial; O9 on C8 equatorial; C10 on C11 equatorial; N14 on C13 equatorial | 0.00 |
| 2 | C1-C2-C4-C5 49°; C7-C8-O9-C10 154°; C8-O9-C10-C11 151°; O9-C10-C11-C12 46°; C12-C13-N14-O15 -64°; C2 on C4 axial; O9 on C8 equatorial; C10 on C11 equatorial; N14 on C13 equatorial | 0.52 |
| 3 | C1-C2-C4-C5 69°; C7-C8-O9-C10 78°; C8-O9-C10-C11 115°; O9-C10-C11-C12 41°; C12-C13-N14-O15 -74°; C2 on C4 axial; O9 on C8 equatorial; C10 on C11 equatorial; N14 on C13 equatorial | 2.51 |
| 4 | C1-C2-C4-C5 145°; C7-C8-O9-C10 89°; C8-O9-C10-C11 83°; O9-C10-C11-C12 -173°; C12-C13-N14-O15 170° | 3.03 |
| 5 | C1-C2-C4-C5 50°; C7-C8-O9-C10 -74°; C8-O9-C10-C11 102°; O9-C10-C11-C12 28°; C12-C13-N14-O15 -60°; C2 on C4 axial; O9 on C8 equatorial; C10 on C11 equatorial; N14 on C13 equatorial | 4.59 |

CO/C(Cc1ccc(C)cc1)=N\CC=O

| conformer | shape | ΔE (kcal/mol) |
| --- | --- | --- |
| 1 | C1-O2-C3-C4 -24°; O2-C3-C4-C5 -66°; C3-C4-C5-C6 138°; C3-N12-C13-C14 -70°; N12-C13-C14-O15 8° | 0.00 |
| 2 | C1-O2-C3-C4 -5°; O2-C3-C4-C5 -73°; C3-C4-C5-C6 -42°; C3-N12-C13-C14 178°; N12-C13-C14-O15 -172° | 0.13 |
| 3 | C1-O2-C3-C4 -5°; O2-C3-C4-C5 -74°; C3-C4-C5-C6 139°; C3-N12-C13-C14 177°; N12-C13-C14-O15 -172° | 0.15 |

O=C1OC[C@H]([SiH3])[C@H]1[N+](=O)[O-]

| conformer | shape | ΔE (kcal/mol) |
| --- | --- | --- |
| 1 | C5-C7-N8-O9 -135° | 0.00 |
| 2 | C5-C7-N8-O9 -128° | 0.37 |

O=C1OC[C@H]([SiH3])[C@@H]1[N+](=O)[O-]

| conformer | shape | ΔE (kcal/mol) |
| --- | --- | --- |
| 1 | C5-C7-N8-O9 99° | 0.00 |
| 2 | C5-C7-N8-O9 -40° | 0.85 |